Conformers (computed, gas phase, atoms numbered as in the SMILES, hydrogens last, ±0.1 kcal/mol):

C=C(C)C/C(=N\CO)OC

conformer	shape	energy above the lowest (kcal/mol)
1	C1-C2-C4-C5 -121°; C2-C4-C5-N6 74°; C5-N6-C7-O8 150°; N6-C7-O8-H20 39°; C4-C5-O9-C10 179°	0.00
2	C1-C2-C4-C5 3°; C2-C4-C5-N6 -87°; C5-N6-C7-O8 -81°; N6-C7-O8-H20 -54°; C4-C5-O9-C10 -177°	0.18
3	C1-C2-C4-C5 -124°; C2-C4-C5-N6 83°; C5-N6-C7-O8 -170°; N6-C7-O8-H20 -35°; C4-C5-O9-C10 177°	0.41
4	C1-C2-C4-C5 115°; C2-C4-C5-N6 107°; C5-N6-C7-O8 76°; N6-C7-O8-H20 54°; C4-C5-O9-C10 178°	0.96
5	C1-C2-C4-C5 -118°; C2-C4-C5-N6 -105°; C5-N6-C7-O8 -161°; N6-C7-O8-H20 -37°; C4-C5-O9-C10 -179°	1.02

O[C@H](c1ccccc1)[C@@H]1CCCCN1

conformer	shape	energy above the lowest (kcal/mol)
1	H15-O1-C2-C3 93°; O1-C2-C3-C4 149°; O1-C2-C9-C10 -178°; C2 on C9 equatorial; hydrogen bond O1-H···N14 2.13 Å	0.00
2	H15-O1-C2-C3 -46°; O1-C2-C3-C4 -45°; O1-C2-C9-C10 178°; C2 on C9 equatorial	1.10
3	H15-O1-C2-C3 -66°; O1-C2-C3-C4 -24°; O1-C2-C9-C10 62°; C2 on C9 equatorial	1.49
4	H15-O1-C2-C3 -146°; O1-C2-C3-C4 165°; O1-C2-C9-C10 66°; C2 on C9 equatorial	2.58

CN(/C=C/CCl)CCCl

conformer	shape	energy above the lowest (kcal/mol)
1	C1-N2-C3-C4 -7°; C3-C4-C5-Cl6 -111°; C1-N2-C7-C8 -70°; N2-C7-C8-Cl9 -180°	0.00
2	C1-N2-C3-C4 6°; C3-C4-C5-Cl6 -107°; C1-N2-C7-C8 71°; N2-C7-C8-Cl9 180°	0.06
3	C1-N2-C3-C4 -7°; C3-C4-C5-Cl6 107°; C1-N2-C7-C8 -62°; N2-C7-C8-Cl9 -63°	0.28
4	C1-N2-C3-C4 4°; C3-C4-C5-Cl6 111°; C1-N2-C7-C8 84°; N2-C7-C8-Cl9 -68°	0.57
5	C1-N2-C3-C4 165°; C3-C4-C5-Cl6 -107°; C1-N2-C7-C8 -88°; N2-C7-C8-Cl9 71°	1.08

CN(/C=C\CCl)CCCl

conformer	shape	energy above the lowest (kcal/mol)
1	C1-N2-C3-C4 2°; C3-C4-C5-Cl6 90°; C1-N2-C7-C8 77°; N2-C7-C8-Cl9 180°	0.00
2	C1-N2-C3-C4 -5°; C3-C4-C5-Cl6 94°; C1-N2-C7-C8 93°; N2-C7-C8-Cl9 -66°	0.24
3	C1-N2-C3-C4 -168°; C3-C4-C5-Cl6 -99°; C1-N2-C7-C8 -90°; N2-C7-C8-Cl9 66°	0.83
4	C1-N2-C3-C4 -176°; C3-C4-C5-Cl6 -95°; C1-N2-C7-C8 -77°; N2-C7-C8-Cl9 177°	0.99
5	C1-N2-C3-C4 69°; C3-C4-C5-Cl6 -105°; C1-N2-C7-C8 -157°; N2-C7-C8-Cl9 -178°	1.13

NS(=O)(=O)c1ncc(N(Cc2cncnc2)C(F)(F)F)s1

conformer	shape	energy above the lowest (kcal/mol)
1	H22-N1-S2-O3 179°; N1-S2-C5-N6 -38°; C7-C8-N9-C10 110°; C8-N9-C10-C11 -59°; N9-C10-C11-C12 109°	0.00
2	H22-N1-S2-O3 -178°; N1-S2-C5-N6 52°; C7-C8-N9-C10 -68°; C8-N9-C10-C11 -59°; N9-C10-C11-C12 -75°	0.76
3	H22-N1-S2-O3 45°; N1-S2-C5-N6 -46°; C7-C8-N9-C10 -71°; C8-N9-C10-C11 -62°; N9-C10-C11-C12 -73°	0.95
4	H22-N1-S2-O3 -178°; N1-S2-C5-N6 46°; C7-C8-N9-C10 83°; C8-N9-C10-C11 139°; N9-C10-C11-C12 -53°	2.99

N#CCc1ccc(-c2ccc(Cl)cc2)[nH]1

conformer	shape	energy above the lowest (kcal/mol)
1	C2-C3-C4-C5 -156°; C6-C7-C8-C9 -27°	0.00
2	C2-C3-C4-C5 -5°; C6-C7-C8-C9 -28°	1.27